Calculated reaction enthalpies from bond strengths (isolated molecules, 298.15 K, bond dissociation enthalpies in kJ/mol, ±2 kJ/mol):

COCOCCC(=O)O + C → COC + COCCC(=O)O; broken O-C in COCOCCC(=O)O 376, C-H in C 438; formed O-C in COC 349, C-H in COCCC(=O)O 404; ΔH 814 - 753 = 61 kJ/mol